**Computed tautomeric equilibria (gas phase, 298.15 K, ±1.8 kJ/mol)**

| tautomer A | tautomer B | ΔH (A to B) (kJ/mol) | ΔG (A to B) (kJ/mol) | B at equilibrium (%) |
| --- | --- | --- | --- | --- |
| Oc1cocc1-c1ccccc1 | O=C1COC=C1c1ccccc1 | -23 | -23 | >99 |
| Nc1cn[nH]c1C=NO | Nc1c[nH]nc1CN=O | 77 | 77 | <1 |
| Nc1cn[nH]c1C=NO | N=C1CNNC1=C=NO | 238 | 237 | <1 |
| Nc1cn[nH]c1C=NO | N=C1CNNC1=CN=O | 178 | 178 | <1 |
| Nc1cn[nH]c1C=NO | NC1=CNNC1=CN=O | 142 | 145 | <1 |
| CC(=O)NCC(N)CC(F)(F)F | C=C(O)NCC(N)CC(F)(F)F | 102 | 110 | <1 |
| CC(=O)NCC(N)CC(F)(F)F | CC(O)=NCC(N)CC(F)(F)F | 52 | 55 | <1 |
| N#CCC(=O)OO[N+](=O)[O-] | N#CC=C(O)OO[N+](=O)[O-] | 72 | 73 | <1 |